Calculated positions (Å) and forces (eV/Å, ±0.009), distorted molecules. Atoms in the order of the SMILES, hydrogens last

# CP(C)/C=C/[C@@H](O)c1ccc(F)cc1

Energy above the relaxed shape: 1.831 eV

Positions:
C1 1.829 -1.770 2.767
P2 1.327 -2.549 1.201
C3 0.361 -3.947 1.967
C4 -0.044 -1.430 0.826
C5 -0.163 -0.964 -0.433
C6 -1.290 -0.006 -0.903
O7 -2.174 0.054 0.154
C8 -0.745 1.257 -1.286
C9 -0.061 2.138 -0.411
C10 0.422 3.387 -0.747
C11 0.279 3.731 -2.159
F12 0.773 4.835 -2.500
C13 -0.314 3.008 -3.056
C14 -0.811 1.688 -2.606
H15 2.588 -2.409 3.322
H16 2.270 -0.886 2.565
H17 0.978 -1.543 3.524
H18 -0.330 -3.624 2.673
H19 1.066 -4.653 2.421
H20 -0.225 -4.497 1.084
H21 -0.812 -1.232 1.526
H22 0.529 -1.147 -1.178
H23 -1.756 -0.462 -1.680
H24 -2.843 0.792 -0.029
H25 -0.020 1.828 0.671
H26 0.981 3.983 -0.094
H27 -0.423 3.236 -4.022
H28 -1.316 1.034 -3.268

Forces:
C1 -1.341 -2.783 2.906
P2 -0.551 -0.409 0.570
C3 0.341 -1.596 -3.469
C4 0.585 -0.363 -1.880
C5 -1.898 1.144 1.482
C6 2.088 -1.894 3.009
O7 -2.783 2.151 0.979
C8 1.597 3.477 -1.944
C9 -0.359 -0.237 2.517
C10 -1.153 -2.017 -3.113
C11 0.639 -0.816 5.169
F12 1.889 4.326 -1.227
C13 -2.318 -6.259 1.835
C14 0.337 1.711 0.403
H15 -0.887 0.653 -0.715
H16 1.588 2.987 -0.665
H17 1.126 -0.562 -1.350
H18 -1.229 0.655 1.266
H19 -0.203 0.062 -0.153
H20 1.270 1.029 1.963
H21 -0.607 0.286 0.745
H22 1.545 -0.591 -1.271
H23 -1.276 -1.300 -2.796
H24 1.478 -1.656 0.410
H25 0.174 0.282 -1.174
H26 0.490 0.861 0.773
H27 -0.217 1.129 -3.344
H28 -0.324 -0.269 -0.927

Bond to hydrogen, length, relaxed length, force on H away from its neighbour:
C1–H15 1.137 1.090 -1.308
C1–H16 1.008 1.089 3.446
C1–H17 1.161 1.091 -1.815
C3–H18 1.039 1.091 1.881
C3–H19 1.096 1.090 -0.234
C3–H20 1.194 1.089 -2.549
C4–H21 1.058 1.087 0.987
C5–H22 1.033 1.085 2.056
C6–H23 1.014 1.098 3.313
O7–H24 1.013 0.960 -2.257
C9–H25 1.126 1.082 -1.199
C10–H26 1.046 1.079 1.235
C13–H27 0.999 1.080 3.517
C14–H28 1.059 1.083 0.900

# N#CC(C#N)Cc1ccc(N)cc1

Energy above the relaxed shape: 0.291 eV

Positions:
N1 -1.925 2.905 0.911
C2 -2.248 1.902 0.437
C3 -2.641 0.656 -0.231
C4 -2.856 -0.415 0.749
N5 -3.030 -1.297 1.476
C6 -1.592 0.238 -1.295
C7 -0.234 -0.037 -0.718
C8 0.707 0.983 -0.584
C9 2.005 0.808 -0.009
C10 2.281 -0.534 0.441
N11 3.547 -0.793 0.963
C12 1.346 -1.562 0.304
C13 0.107 -1.312 -0.266
H14 -3.596 0.841 -0.727
H15 -1.983 -0.647 -1.797
H16 -1.544 1.044 -2.026
H17 0.467 1.982 -0.924
H18 2.665 1.548 0.074
H19 4.009 0.012 1.353
H20 3.586 -1.578 1.590
H21 1.594 -2.559 0.642
H22 -0.606 -2.121 -0.355

Forces:
N1 -0.027 -0.059 -0.027
C2 0.030 0.081 0.039
C3 0.013 -0.021 0.001
C4 0.002 0.008 -0.012
N5 -0.003 -0.006 0.007
C6 0.014 0.007 0.003
C7 0.273 -0.015 0.112
C8 1.564 0.561 0.495
C9 -4.723 -5.141 -0.643
C10 0.478 1.675 -0.236
N11 0.015 -0.185 0.090
C12 -0.046 0.272 -0.089
C13 0.023 0.017 0.009
H14 -0.010 -0.002 -0.008
H15 0.013 0.017 0.014
H16 0.001 0.007 -0.006
H17 -0.156 0.018 -0.066
H18 2.491 2.812 0.307
H19 -0.016 -0.045 -0.006
H20 0.045 -0.018 0.007
H21 0.034 0.037 0.010
H22 -0.017 -0.024 -0.002

Bond to hydrogen, length, relaxed length, force on H away from its neighbour:
C3–H14 1.092 1.092 0.012
C6–H15 1.090 1.090 -0.025
C6–H16 1.089 1.089 0.009
C8–H17 1.082 1.082 0.072
C9–H18 0.995 1.083 3.769
N11–H19 1.007 1.007 -0.046
N11–H20 1.005 1.005 0.020
C12–H21 1.082 1.082 -0.023
C13–H22 1.082 1.082 0.029

# CC(C)(C)CNC(=O)Cc1ccc(F)cc1

Energy above the relaxed shape: 2.583 eV

Positions:
C1 1.813 0.722 1.364
C2 2.281 0.720 -0.059
C3 1.883 1.856 -0.806
C4 3.771 0.499 -0.091
C5 1.784 -0.608 -0.781
N6 0.318 -0.775 -0.809
C7 -0.328 -0.464 -1.901
O8 0.106 -0.263 -2.909
C9 -1.856 -0.604 -1.797
C10 -2.441 -0.669 -0.404
C11 -2.614 0.568 0.280
C12 -3.125 0.519 1.592
C13 -3.326 -0.635 2.230
F14 -3.780 -0.795 3.387
C15 -3.206 -1.867 1.492
C16 -2.777 -1.865 0.132
H17 2.083 -0.160 1.954
H18 2.212 1.603 1.863
H19 0.729 0.855 1.417
H20 2.233 2.768 -0.413
H21 2.230 1.831 -1.843
H22 0.775 1.901 -0.943
H23 4.276 0.512 -1.070
H24 4.249 -0.333 0.458
H25 4.262 1.452 0.373
H26 2.127 -1.523 -0.181
H27 2.132 -0.633 -1.744
H28 -0.190 -0.910 0.095
H29 -2.243 0.336 -2.277
H30 -2.127 -1.374 -2.376
H31 -2.384 1.582 -0.228
H32 -3.214 1.516 2.228
H33 -3.363 -2.790 1.954
H34 -2.539 -2.760 -0.379

Forces:
C1 -0.666 0.588 0.711
C2 1.027 -5.320 0.347
C3 -2.182 1.705 -2.867
C4 3.070 2.649 0.895
C5 -1.542 -0.867 4.224
N6 1.875 -0.096 3.394
C7 -6.657 -2.482 7.143
O8 4.975 2.500 -9.954
C9 0.152 4.348 2.248
C10 0.531 2.819 -1.908
C11 -0.158 -0.042 -0.290
C12 0.954 5.134 0.720
C13 0.529 -4.571 -4.868
F14 -1.348 0.522 4.475
C15 0.864 1.834 -1.570
C16 -0.411 0.154 3.491
H17 0.089 0.074 -0.311
H18 0.198 0.021 0.183
H19 -0.043 -0.172 -0.043
H20 0.277 1.191 0.727
H21 0.252 -0.190 0.060
H22 0.652 0.135 0.472
H23 -0.776 -0.226 -0.120
H24 -0.930 0.136 -0.048
H25 -0.689 -1.434 -0.429
H26 0.080 1.362 -0.896
H27 0.802 -0.175 -2.293
H28 0.754 0.296 -1.523
H29 0.308 -0.887 0.213
H30 -1.000 -2.973 -2.112
H31 -0.394 -1.989 0.944
H32 0.010 -2.124 -1.512
H33 -0.437 -1.103 0.910
H34 -0.166 -0.817 -0.417

Bond to hydrogen, length, relaxed length, force on H away from its neighbour:
C1–H17 1.095 1.092 -0.205
C1–H18 1.088 1.090 0.174
C1–H19 1.093 1.092 0.020
C3–H20 1.053 1.091 1.395
C3–H21 1.094 1.090 0.027
C3–H22 1.117 1.091 -0.699
C4–H23 1.102 1.091 -0.252
C4–H24 1.105 1.091 -0.528
C4–H25 1.168 1.091 -1.630
C5–H26 1.147 1.093 -1.532
C5–H27 1.024 1.089 2.433
N6–H28 1.046 1.004 -1.721
C9–H29 1.124 1.088 -0.939
C9–H30 1.001 1.091 3.780
C11–H31 1.157 1.084 -2.236
C12–H32 1.186 1.079 -2.597
C15–H33 1.044 1.080 1.444
C16–H34 1.058 1.082 0.855

# CCC(=C=O)COC

Energy above the relaxed shape: 0.158 eV

Positions:
C1 1.279 -1.289 1.707
C2 1.274 -0.633 0.329
C3 0.336 0.549 0.249
C4 0.796 1.773 0.122
O5 1.196 2.863 0.017
C6 -1.155 0.332 0.273
O7 -1.618 -0.408 -0.840
C8 -1.531 0.322 -2.045
H9 1.934 -2.159 1.716
H10 0.281 -1.623 1.987
H11 1.626 -0.588 2.465
H12 2.283 -0.322 0.063
H13 0.927 -1.431 -0.500
H14 -1.428 -0.264 1.142
H15 -1.679 1.291 0.336
H16 -0.495 0.557 -2.298
H17 -1.962 -0.300 -2.824
H18 -2.096 1.257 -1.976

Forces:
C1 -0.024 -0.071 -0.107
C2 -0.724 -1.513 -1.576
C3 0.009 -0.088 -0.029
C4 0.019 -0.006 -0.015
O5 -0.005 -0.016 0.005
C6 -0.017 -0.009 -0.012
O7 -0.009 0.025 0.005
C8 -0.012 -0.027 0.011
H9 -0.006 0.005 -0.001
H10 -0.004 -0.004 0.010
H11 0.005 0.027 -0.003
H12 -0.014 -0.057 -0.065
H13 0.763 1.723 1.779
H14 -0.003 0.000 0.005
H15 0.004 -0.005 -0.002
H16 0.012 0.005 -0.007
H17 0.006 0.006 0.005
H18 -0.003 0.003 -0.003

Bond to hydrogen, length, relaxed length, force on H away from its neighbour:
C1–H9 1.089 1.089 -0.008
C1–H10 1.089 1.089 0.007
C1–H11 1.089 1.089 0.017
C2–H12 1.089 1.089 -0.013
C2–H13 1.202 1.093 -2.591
C6–H14 1.089 1.089 0.005
C6–H15 1.095 1.095 -0.006
C8–H16 1.092 1.092 0.014
C8–H17 1.086 1.086 -0.009
C8–H18 1.095 1.095 0.004

# COP(=O)(OC)O[C@@H](C)C[N+](=O)[O-]

Energy above the relaxed shape: 8.166 eV

Positions:
C1 0.941 0.914 3.315
O2 0.535 1.043 1.951
P3 0.613 -0.190 1.121
O4 -0.230 -1.056 1.430
O5 2.037 -0.670 0.664
C6 2.468 -1.747 -0.021
O7 0.145 0.603 -0.500
C8 -1.107 0.710 -0.575
C9 -1.298 1.960 -1.373
C10 -1.800 -0.555 -1.149
N11 -0.984 -0.816 -2.540
O12 0.009 -1.398 -2.568
O13 -1.599 -0.347 -3.518
H14 0.430 -0.020 3.858
H15 2.059 0.351 3.422
H16 0.933 1.728 3.967
H17 1.995 -1.425 -1.253
H18 1.757 -2.529 0.324
H19 3.614 -1.951 -0.241
H20 -1.700 0.777 0.295
H21 -0.801 1.881 -2.220
H22 -1.192 2.844 -0.797
H23 -2.471 1.988 -1.588
H24 -1.711 -1.526 -0.536
H25 -2.698 -0.388 -1.448

Forces:
C1 2.602 -6.598 1.486
O2 1.725 3.613 2.794
P3 16.178 15.718 -13.627
O4 -17.545 -19.240 6.828
O5 0.540 4.493 3.595
C6 -1.952 -1.462 -6.211
O7 8.514 -2.899 5.281
C8 -6.239 0.148 -1.692
C9 -7.161 -0.369 2.369
C10 7.139 -2.369 0.162
N11 -6.417 2.373 0.771
O12 4.137 -2.312 0.035
O13 0.754 -0.159 0.399
H14 0.029 2.298 -1.289
H15 -2.371 2.180 -0.780
H16 -0.372 1.729 0.022
H17 1.641 -1.555 3.224
H18 1.543 -0.632 -0.600
H19 -2.477 0.698 1.513
H20 -0.292 0.622 1.975
H21 2.320 0.190 -3.894
H22 0.923 0.630 0.478
H23 2.226 0.127 -0.172
H24 0.198 1.776 -0.826
H25 -5.641 1.000 -1.840

Bond to hydrogen, length, relaxed length, force on H away from its neighbour:
C1–H14 1.195 1.087 -2.394
C1–H15 1.256 1.088 -3.153
C1–H16 1.043 1.083 1.366
C6–H17 1.358 1.087 -3.864
C6–H18 1.112 1.087 -0.728
C6–H19 1.185 1.083 -2.797
C8–H20 1.055 1.092 1.832
C9–H21 0.985 1.088 4.503
C9–H22 1.060 1.086 0.877
C9–H23 1.193 1.088 -2.155
C10–H24 1.152 1.086 -1.922
C10–H25 0.961 1.086 6.017

# C=C/C=C(\C(N)=O)C(=O)c1ccc(C#N)cc1

Energy above the relaxed shape: 0.647 eV

Positions:
C1 -2.071 1.413 -3.027
C2 -2.011 1.722 -1.723
C3 -1.029 1.134 -0.871
C4 -0.827 1.433 0.439
C5 -1.753 2.286 1.230
N6 -1.179 2.986 2.224
O7 -2.924 2.346 0.956
C8 0.443 0.794 1.053
O9 1.013 1.449 1.966
C10 0.878 -0.495 0.639
C11 0.044 -1.526 0.223
C12 0.533 -2.771 -0.068
C13 1.908 -3.024 0.017
C14 2.450 -4.303 -0.367
N15 2.831 -5.318 -0.636
C16 2.798 -2.002 0.467
C17 2.296 -0.723 0.727
H18 -1.335 0.715 -3.520
H19 -2.815 1.784 -3.685
H20 -2.761 2.362 -1.295
H21 -0.266 0.522 -1.411
H22 -0.223 2.834 2.451
H23 -1.788 3.529 2.828
H24 -1.042 -1.352 0.175
H25 -0.154 -3.569 -0.372
H26 3.880 -2.190 0.449
H27 2.924 0.012 1.063

Forces:
C1 1.406 -1.183 -0.442
C2 -0.758 -0.136 -0.714
C3 1.121 0.220 -0.140
C4 1.682 -1.922 -0.318
C5 0.992 0.117 0.212
N6 -0.774 0.561 0.448
O7 -1.337 0.065 -0.229
C8 -1.927 4.179 2.061
O9 -0.299 -1.617 -1.663
C10 2.726 -1.481 -0.329
C11 -1.231 0.836 0.324
C12 0.362 -1.270 -0.365
C13 0.572 0.761 0.310
C14 -2.139 4.877 1.545
N15 1.889 -4.761 -1.350
C16 -0.379 0.006 -0.978
C17 -2.378 -2.777 -0.495
H18 -0.757 0.777 0.784
H19 -0.569 0.446 -0.290
H20 -0.036 0.140 0.133
H21 -0.725 0.379 0.661
H22 0.535 -0.125 0.138
H23 0.279 -0.262 -0.317
H24 0.643 -0.071 0.014
H25 0.408 0.365 0.105
H26 -0.599 0.043 0.237
H27 1.290 1.833 0.658

Bond to hydrogen, length, relaxed length, force on H away from its neighbour:
C1–H18 1.128 1.083 -1.318
C1–H19 1.060 1.080 0.735
C2–H20 1.075 1.078 0.161
C3–H21 1.117 1.086 -1.022
N6–H22 0.994 1.007 0.565
N6–H23 1.015 1.003 -0.496
C11–H24 1.101 1.079 -0.646
C12–H25 1.096 1.080 -0.551
C16–H26 1.098 1.080 -0.601
C17–H27 1.023 1.081 2.324

# COOCB(O)O

Energy above the relaxed shape: 2.877 eV

Positions:
C1 0.777 -1.291 2.042
O2 0.021 -0.744 0.898
O3 1.130 -0.106 -0.087
C4 0.576 1.177 -0.642
B5 -0.973 0.661 -1.419
O6 -1.477 -0.455 -1.284
O7 -1.379 1.794 -2.286
H8 0.056 -1.480 2.721
H9 1.515 -2.094 1.644
H10 1.545 -0.612 2.636
H11 1.231 1.252 -1.460
H12 0.376 1.942 0.207
H13 -1.299 -1.073 -0.482
H14 -2.112 1.263 -2.565

Forces:
C1 4.814 1.372 -2.987
O2 2.276 0.904 0.413
O3 -1.222 0.353 1.233
C4 -4.204 -3.186 2.062
B5 6.227 9.116 0.208
O6 -3.175 -6.646 1.925
O7 0.552 -3.540 2.098
H8 -2.314 -1.568 1.965
H9 -1.907 0.725 0.886
H10 -1.759 -0.314 -1.697
H11 1.087 1.208 -0.735
H12 1.057 -0.967 -1.812
H13 0.242 1.972 -2.069
H14 -1.675 0.571 -1.490

Bond to hydrogen, length, relaxed length, force on H away from its neighbour:
C1–H8 1.008 1.088 3.272
C1–H9 1.161 1.089 -2.017
C1–H10 1.185 1.088 -2.171
C4–H11 1.051 1.091 1.336
C4–H12 1.160 1.093 -2.146
O6–H13 1.028 0.963 -2.758
O7–H14 0.947 0.960 1.415

# N#Cc1ccc(N)o1

Energy above the relaxed shape: 0.880 eV

Positions:
N1 -1.221 -3.019 -1.947
C2 -0.712 -2.068 -1.265
C3 -0.183 -1.120 -0.559
C4 0.868 -1.092 0.302
C5 0.958 0.243 0.792
C6 -0.054 0.927 0.182
N7 -0.437 2.246 0.184
O8 -0.760 0.127 -0.641
H9 1.493 -1.929 0.553
H10 1.670 0.641 1.491
H11 -0.166 2.747 1.013
H12 -1.409 2.383 -0.045

Forces:
N1 3.363 6.290 4.501
C2 -5.711 -10.719 -7.702
C3 1.973 3.701 2.680
C4 0.338 0.407 0.402
C5 0.076 -0.217 -0.002
C6 -0.156 0.081 -0.134
N7 0.018 -0.085 0.062
O8 0.067 0.520 0.214
H9 -0.008 -0.008 -0.009
H10 0.023 0.018 0.019
H11 0.015 0.010 -0.010
H12 0.001 0.002 -0.022

Bond to hydrogen, length, relaxed length, force on H away from its neighbour:
C4–H9 1.074 1.074 -0.001
C5–H10 1.074 1.074 0.034
N7–H11 1.006 1.006 0.001
N7–H12 1.008 1.008 0.004